## Enthalpies of homolysis of COCC(C)O[N+](=O)[O-], calculated (gas phase, 298.15 K, some bonds left out, machine-learned potential, ±2 kJ/mol)

bond: radicals formed, enthalpy of homolysis (kJ/mol)
C-O: methyl radical ([CH3]) + CC(C[O])O[N+](=O)[O-], 352
C-O: methoxy radical (C[O]) + [CH2]C(C)O[N+](=O)[O-], 357
C-O: C[CH]COC + [O][N+](=O)[O-], 351
C-H: [CH2]OCC(C)O[N+](=O)[O-] + hydrogen atom ([H]), 405
C-H: CO[CH]C(C)O[N+](=O)[O-] + hydrogen atom ([H]), 393
C-H: [CH2]C(COC)O[N+](=O)[O-] + hydrogen atom ([H]), 432
N-O: COCC(C)[O] + O=[N+][O-], 171